## Calculated bond strengths (isolated molecules, 298.15 K, some bonds left out, ±0.5 kcal/mol)

### C#CCOC(=O)CC(F)(F)F

bond,radicals formed,bond dissociation enthalpy (kcal/mol)
C-H,[C]#CCOC(=O)CC(F)(F)F + [H],134.0
C-F,C#CCOC(=O)C[C](F)F + [F],126.6
C-C,[C]#C + [CH2]OC(=O)CC(F)(F)F,121.3
C-H,C#CCOC(=O)[CH]C(F)(F)F + [H],100.2
C-O,C#CC[O] + O=[C]CC(F)(F)F,99.9
C-C,C#CCOC([CH2])=O + F[C](F)F,93.1
C-C,C#CCO[C]=O + [CH2]C(F)(F)F,92.7
C-H,C#C[CH]OC(=O)CC(F)(F)F + [H],88.0
C-O,C#C[CH2] + [O]C(=O)CC(F)(F)F,76.4

### C#CCOC(=O)CC(N)=O

bond,radicals formed,bond dissociation enthalpy (kcal/mol)
C-H,[C]#CCOC(=O)CC(N)=O + [H],133.8
C-C,[C]#C + [CH2]OC(=O)CC(N)=O,121.3
N-H,C#CCOC(=O)CC([NH])=O + [H],114.6
C-N,C#CCOC(=O)C[C]=O + [NH2],101.8
C-O,C#CC[O] + NC(=O)C[C]=O,101.0
C-H,C#CCOC(=O)[CH]C(N)=O + [H],93.1
C-C,C#CCO[C]=O + [CH2]C(N)=O,91.1
C-H,C#C[CH]OC(=O)CC(N)=O + [H],88.1
C-C,C#CCOC([CH2])=O + N[C]=O,83.9
C-O,C#C[CH2] + NC(=O)CC([O])=O,76.7

### C#CCOC(=O)CC1CC1

bond,radicals formed,bond dissociation enthalpy (kcal/mol)
C-H,[C]#CCOC(=O)CC1CC1 + [H],133.8
C-C,[C]#C + [CH2]OC(=O)CC1CC1,121.0
C-H,C#CCOC(=O)CC1[CH]C1 + [H],108.9
C-H,C#CCOC(=O)C[C]1CC1 + [H],107.1
C-O,C#CC[O] + O=[C]CC1CC1,99.9
C-C,C#CCOC([CH2])=O + [CH]1CC1,94.7
C-C,C#CCO[C]=O + [CH2]C1CC1,91.1
C-H,C#CCOC(=O)[CH]C1CC1 + [H],90.3
C-H,C#C[CH]OC(=O)CC1CC1 + [H],87.3
C-O,C#C[CH2] + [O]C(=O)CC1CC1,74.3

### C#CCOC(=O)CC1CCC1

bond,radicals formed,bond dissociation enthalpy (kcal/mol)
C-H,[C]#CCOC(=O)CC1CCC1 + [H],133.6
C-C,[C]#C + [CH2]OC(=O)CC1CCC1,121.0
C-H,C#CCOC(=O)CC1[CH]CC1 + [H],100.4
C-H,C#CCOC(=O)CC1C[CH]C1 + [H],100.1
C-O,C#CC[O] + O=[C]CC1CCC1,100.0
C-H,C#CCOC(=O)C[C]1CCC1 + [H],98.5
C-C,C#CCO[C]=O + [CH2]C1CCC1,93.6
C-H,C#CCOC(=O)[CH]C1CCC1 + [H],93.2
C-H,C#C[CH]OC(=O)CC1CCC1 + [H],87.3
C-C,C#CCOC([CH2])=O + [CH]1CCC1,87.2
C-O,C#C[CH2] + [O]C(=O)CC1CCC1,74.5

### C#CCOC(=O)CCC

bond,radicals formed,bond dissociation enthalpy (kcal/mol)
C-H,[C]#CCOC(=O)CCC + [H],133.7
C-C,[C]#C + [CH2]OC(=O)CCC,121.0
C-H,C#CCOC(=O)CC[CH2] + [H],101.8
C-O,C#CC[O] + CCC[C]=O,100.1
C-H,C#CCOC(=O)C[CH]C + [H],99.6
C-C,C#CCO[C]=O + [CH2]CC,94.4
C-H,C#CCOC(=O)[CH]CC + [H],94.4
C-C,C#CCOC(=O)C[CH2] + [CH3],89.9
C-H,C#C[CH]OC(=O)CCC + [H],87.4
C-C,C#CCOC([CH2])=O + [CH2]C,85.7
C-O,C#C[CH2] + CCCC([O])=O,74.5

### C#CCOC(=O)CCN

bond,radicals formed,bond dissociation enthalpy (kcal/mol)
C-H,[C]#CCOC(=O)CCN + [H],133.6
C-C,[C]#C + [CH2]OC(=O)CCN,121.0
N-H,C#CCOC(=O)CC[NH] + [H],101.1
C-O,C#CC[O] + NCC[C]=O,100.6
C-C,C#CCO[C]=O + [CH2]CN,95.9
C-H,C#CCOC(=O)[CH]CN + [H],95.5
C-H,C#CCOC(=O)C[CH]N + [H],92.4
C-H,C#C[CH]OC(=O)CCN + [H],87.5
C-N,C#CCOC(=O)C[CH2] + [NH2],87.0
C-C,C#CCOC([CH2])=O + [CH2]N,80.2
C-O,C#C[CH2] + NCCC([O])=O,75.2

### C#CCOC(=O)CCO

bond,radicals formed,bond dissociation enthalpy (kcal/mol)
C-H,[C]#CCOC(=O)CCO + [H],133.8
C-C,[C]#C + [CH2]OC(=O)CCO,121.1
O-H,C#CCOC(=O)CC[O] + [H],107.9
C-O,C#CC[O] + O=[C]CCO,101.1
C-C,C#CCO[C]=O + [CH2]CO,96.5
C-H,C#CCOC(=O)[CH]CO + [H],96.3
C-O,C#CCOC(=O)C[CH2] + [OH],96.3
C-H,C#CCOC(=O)C[CH]O + [H],95.0
C-H,C#C[CH]OC(=O)CCO + [H],87.7
C-C,C#CCOC([CH2])=O + [CH2]O,85.2
C-O,C#C[CH2] + [O]C(=O)CCO,76.2

### C#CCOC(=O)CN

bond,radicals formed,bond dissociation enthalpy (kcal/mol)
C-H,[C]#CCOC(=O)CN + [H],133.7
C-C,[C]#C + [CH2]OC(=O)CN,121.1
N-H,C#CCOC(=O)C[NH] + [H],100.8
C-O,C#CC[O] + NC[C]=O,99.4
C-H,C#C[CH]OC(=O)CN + [H],87.5
C-C,C#CCO[C]=O + [CH2]N,87.2
C-N,C#CCOC([CH2])=O + [NH2],82.4
C-H,C#CCOC(=O)[CH]N + [H],80.8